**Reaction thermochemistry, calculated (gas phase, 298.15 K, ±0.03 eV)**

reaction: ΔH (eV)
NC(=O)C1(Cl)CCC1Br + hydrogen chloride (Cl) = NC(=O)C1CCC1Br + chlorine (ClCl): 1.267